**Computed bonds broken and formed (gas phase, 298.15 K, bond dissociation enthalpies in kJ/mol, machine-learned potential, ±2 kJ/mol)**

C#CCCC(=O)OCS + hydrogen peroxide (OO) -> OOCS + C#CCCC(=O)O; broken O-C in C#CCCC(=O)OCS 417, O-O in hydrogen peroxide (OO) 210; formed O-O in OOCS 187, C-O in C#CCCC(=O)O 458; ΔH 627 - 645 = -18 kJ/mol

allylacetylene (C#CCC=C) + hydrogen peroxide (OO) -> allyl alcohol (C=CCO) + hydroxyacetylene (C#CO); broken C-C in allylacetylene (C#CCC=C) 461, O-O in hydrogen peroxide (OO) 210; formed C-O in allyl alcohol (C=CCO) 331, C-O in hydroxyacetylene (C#CO) 512; ΔH 671 - 843 = -172 kJ/mol

COCC(O)C(=O)CC#N + hydrogen peroxide (OO) -> COCO + N#CCC(=O)C(O)O; broken C-C in COCC(O)C(=O)CC#N 283, O-O in hydrogen peroxide (OO) 210; formed C-O in COCO 409, C-O in N#CCC(=O)C(O)O 336; ΔH 493 - 745 = -252 kJ/mol

CC(C)(C)C(O)C(=O)OCC(=O)O + hydrogen bromide (Br) -> O=C(O)Br + COC(=O)C(O)C(C)(C)C; broken C-C in CC(C)(C)C(O)C(=O)OCC(=O)O 380, Br-H in hydrogen bromide (Br) 365; formed C-Br in O=C(O)Br 288, C-H in COC(=O)C(O)C(C)(C)C 418; ΔH 745 - 706 = 39 kJ/mol